Computed enthalpies of homolysis (isolated molecules, 298.15 K, some bonds left out, from a machine-learned potential, ±0.03 eV):

COC1(P(C)C)Cc2ncnnc2CC1(NO)N(C)CC(O)CO

bond: radicals formed | enthalpy of homolysis (eV)
C-O: methyl radical, [CH3] + CN(CC(O)CO)C1(NO)Cc2nncnc2CC1([O])P(C)C | 3.030
C-O: methoxy radical, C[O] + CN(CC(O)CO)C1(NO)Cc2nncnc2C[C]1P(C)C | 3.159
C-P: CO[C]1Cc2ncnnc2CC1(NO)N(C)CC(O)CO + C[P]C | 2.637
C-P: COC1([P]C)Cc2ncnnc2CC1(NO)N(C)CC(O)CO + methyl radical, [CH3] | 3.239
C-N: COC1(P(C)C)Cc2ncnnc2C[C]1N(C)CC(O)CO + [NH]O | 2.695
N-O: COC1(P(C)C)Cc2ncnnc2CC1([NH])N(C)CC(O)CO + hydroxyl radical, [OH] | 2.773
C-N: COC1(P(C)C)Cc2ncnnc2C[C]1NO + C[N]CC(O)CO | 2.978
C-N: COC1(P(C)C)Cc2ncnnc2CC1([N]CC(O)CO)NO + methyl radical, [CH3] | 3.269
C-N: C[N]C1(NO)Cc2nncnc2CC1(OC)P(C)C + [CH2]C(O)CO | 3.276
C-C: [CH2]N(C)C1(NO)Cc2nncnc2CC1(OC)P(C)C + O[CH]CO | 3.491
C-O: COC1(P(C)C)Cc2ncnnc2CC1(NO)N(C)C[CH]CO + hydroxyl radical, [OH] | 4.372
C-C: COC1(P(C)C)Cc2ncnnc2CC1(NO)N(C)C[CH]O + [CH2]O | 3.643
C-O: [CH2]C(O)CN(C)C1(NO)Cc2nncnc2CC1(OC)P(C)C + hydroxyl radical, [OH] | 4.232
C-H: [CH2]OC1(P(C)C)Cc2ncnnc2CC1(NO)N(C)CC(O)CO + hydrogen atom, [H] | 4.274
C-H: [CH2]P(C)C1(OC)Cc2ncnnc2CC1(NO)N(C)CC(O)CO + hydrogen atom, [H] | 4.330
C-H: COC1(P(C)C)[CH]c2ncnnc2CC1(NO)N(C)CC(O)CO + hydrogen atom, [H] | 3.914
C-H: COC1(P(C)C)Cc2n[c]nnc2CC1(NO)N(C)CC(O)CO + hydrogen atom, [H] | 4.904
C-H: COC1(P(C)C)Cc2ncnnc2[CH]C1(NO)N(C)CC(O)CO + hydrogen atom, [H] | 4.034
N-H: COC1(P(C)C)Cc2ncnnc2CC1([N]O)N(C)CC(O)CO + hydrogen atom, [H] | 3.614
O-H: COC1(P(C)C)Cc2ncnnc2CC1(N[O])N(C)CC(O)CO + hydrogen atom, [H] | 3.318
C-H: [CH2]N(CC(O)CO)C1(NO)Cc2nncnc2CC1(OC)P(C)C + hydrogen atom, [H] | 4.094
C-H: COC1(P(C)C)Cc2ncnnc2CC1(NO)N(C)[CH]C(O)CO + hydrogen atom, [H] | 4.168
C-H: COC1(P(C)C)Cc2ncnnc2CC1(NO)N(C)C[C](O)CO + hydrogen atom, [H] | 4.106
C-H: COC1(P(C)C)Cc2ncnnc2CC1(NO)N(C)CC(O)[CH]O + hydrogen atom, [H] | 4.313
O-H: COC1(P(C)C)Cc2ncnnc2CC1(NO)N(C)CC(O)C[O] + hydrogen atom, [H] | 4.648

CCc1ccc2ccc(S(C)(=O)=O)nc2c1

C-C: methyl radical, [CH3] + [CH2]c1ccc2ccc(S(C)(=O)=O)nc2c1 | 3.347
C-C: ethyl radical, [CH2]C + CS(=O)(=O)c1ccc2cc[c]cc2n1 | 4.479
C-S: CCc1ccc2cc[c]nc2c1 + C[S](=O)=O | 3.285
C-S: CCc1ccc2ccc([S](=O)=O)nc2c1 + methyl radical, [CH3] | 3.154
C-H: [CH2]Cc1ccc2ccc(S(C)(=O)=O)nc2c1 + hydrogen atom, [H] | 4.410
C-H: C[CH]c1ccc2ccc(S(C)(=O)=O)nc2c1 + hydrogen atom, [H] | 3.747
C-H: CCc1[c]cc2ccc(S(C)(=O)=O)nc2c1 + hydrogen atom, [H] | 4.897
C-H: CCc1c[c]c2ccc(S(C)(=O)=O)nc2c1 + hydrogen atom, [H] | 4.906
C-H: CCc1ccc2[c]cc(S(C)(=O)=O)nc2c1 + hydrogen atom, [H] | 4.889
C-H: CCc1ccc2c[c]c(S(C)(=O)=O)nc2c1 + hydrogen atom, [H] | 5.024
C-H: [CH2]S(=O)(=O)c1ccc2ccc(CC)cc2n1 + hydrogen atom, [H] | 4.542
C-H: CCc1[c]c2nc(S(C)(=O)=O)ccc2cc1 + hydrogen atom, [H] | 4.988

CC(C)(C)COS(=O)(=O)c1ccccc1

C-C: methyl radical, [CH3] + C[C](C)COS(=O)(=O)c1ccccc1 | 3.824
C-C: tert-butyl radical, C[C](C)C + [CH2]OS(=O)(=O)c1ccccc1 | 3.898
C-O: [CH2]C(C)(C)C + [O]S(=O)(=O)c1ccccc1 | 3.952
O-S: CC(C)(C)C[O] + O=[S](=O)c1ccccc1 | 3.502
C-S: CC(C)(C)CO[S](=O)=O + phenyl radical, [c]1ccccc1 | 3.863
C-H: [CH2]C(C)(C)COS(=O)(=O)c1ccccc1 + hydrogen atom, [H] | 4.454
C-H: CC(C)(C)[CH]OS(=O)(=O)c1ccccc1 + hydrogen atom, [H] | 4.308
C-H: CC(C)(C)COS(=O)(=O)c1[c]cccc1 + hydrogen atom, [H] | 4.975
C-H: CC(C)(C)COS(=O)(=O)c1c[c]ccc1 + hydrogen atom, [H] | 4.911
C-H: CC(C)(C)COS(=O)(=O)c1cc[c]cc1 + hydrogen atom, [H] | 4.902

C=CN1CCN(Br)CC1

C-N: vinyl radical, [CH]=C + BrN1CC[N]CC1 | 4.215
Br-N: C=CN1CC[N]CC1 + bromine atom, [Br] | 2.121
C-H: [CH]=CN1CCN(Br)CC1 + hydrogen atom, [H] | 4.874
C-H: C=[C]N1CCN(Br)CC1 + hydrogen atom, [H] | 4.662
C-H: C=CN1[CH]CN(Br)CC1 + hydrogen atom, [H] | 4.010

C#CC1CC(C(N)=O)C(=O)O1

C-C: [C]#C + NC(=O)C1C[CH]OC1=O | 5.233
C-C: C#CC1C[CH]C(=O)O1 + N[C]=O | 3.673
C-N: C#CC1CC([C]=O)C(=O)O1 + amino radical, [NH2] | 4.545
C-H: [C]#CC1CC(C(N)=O)C(=O)O1 + hydrogen atom, [H] | 5.803
C-H: C#C[C]1CC(C(N)=O)C(=O)O1 + hydrogen atom, [H] | 3.761
C-H: C#CC1[CH]C(C(N)=O)C(=O)O1 + hydrogen atom, [H] | 4.402
C-H: C#CC1C[C](C(N)=O)C(=O)O1 + hydrogen atom, [H] | 3.920
N-H: C#CC1CC(C([NH])=O)C(=O)O1 + hydrogen atom, [H] | 4.989

CC(=O)CC(=O)ON=C[N+](=O)[O-]

C-C: methyl radical, [CH3] + O=[C]CC(=O)ON=C[N+](=O)[O-] | 3.788
C-C: acetyl radical, C[C]=O + [CH2]C(=O)ON=C[N+](=O)[O-] | 3.437
C-C: [CH2]C(C)=O + O=[C]ON=C[N+](=O)[O-] | 3.801
C-O: CC(=O)C[C]=O + [O]N=C[N+](=O)[O-] | 3.062
N-O: CC(=O)CC([O])=O + [N]=C[N+](=O)[O-] | 2.323
C-H: [CH2]C(=O)CC(=O)ON=C[N+](=O)[O-] + hydrogen atom, [H] | 4.213
C-H: CC(=O)[CH]C(=O)ON=C[N+](=O)[O-] + hydrogen atom, [H] | 4.108
C-H: CC(=O)CC(=O)ON=[C][N+](=O)[O-] + hydrogen atom, [H] | 4.878
C-N: [CH]=NOC(=O)CC(C)=O + O=[N+][O-] | 2.546

CN(C)c1ccc2cc(CN)oc2c1

C-N: methyl radical, [CH3] + C[N]c1ccc2cc(CN)oc2c1 | 2.916
C-N: C[N]C + NCc1cc2cc[c]cc2o1 | 4.076
C-C: CN(C)c1ccc2c[c]oc2c1 + [CH2]N | 4.556
C-N: [CH2]c1cc2ccc(N(C)C)cc2o1 + amino radical, [NH2] | 2.981
C-H: [CH2]N(C)c1ccc2cc(CN)oc2c1 + hydrogen atom, [H] | 3.899
C-H: CN(C)c1[c]cc2cc(CN)oc2c1 + hydrogen atom, [H] | 4.835
C-H: CN(C)c1c[c]c2cc(CN)oc2c1 + hydrogen atom, [H] | 4.898
C-H: CN(C)c1ccc2[c]c(CN)oc2c1 + hydrogen atom, [H] | 5.194
C-H: CN(C)c1ccc2cc([CH]N)oc2c1 + hydrogen atom, [H] | 3.452
N-H: CN(C)c1ccc2cc(C[NH])oc2c1 + hydrogen atom, [H] | 4.387
C-H: CN(C)c1[c]c2oc(CN)cc2cc1 + hydrogen atom, [H] | 4.936

O=[N+]([O-])C(Cc1cncs1)S(=O)(=O)c1ccnc(CO)c1

C-C: O=[N+]([O-])[CH]S(=O)(=O)c1ccnc(CO)c1 + [CH2]c1cncs1 | 3.502
C-C: [CH2]C([N+](=O)[O-])S(=O)(=O)c1ccnc(CO)c1 + [c]1cncs1 | 4.707
C-S: O=[N+]([O-])[CH]Cc1cncs1 + O=[S](=O)c1ccnc(CO)c1 | 2.708
C-S: O=[N+]([O-])C(Cc1cncs1)[S](=O)=O + OCc1c[c]ccn1 | 3.551
C-C: O=[N+]([O-])C(Cc1cncs1)S(=O)(=O)c1c[c]ncc1 + [CH2]O | 4.287
C-O: [CH2]c1cc(S(=O)(=O)C(Cc2cncs2)[N+](=O)[O-])ccn1 + hydroxyl radical, [OH] | 3.669
C-H: O=[N+]([O-])[C](Cc1cncs1)S(=O)(=O)c1ccnc(CO)c1 + hydrogen atom, [H] | 4.215
C-H: O=[N+]([O-])C([CH]c1cncs1)S(=O)(=O)c1ccnc(CO)c1 + hydrogen atom, [H] | 3.752
C-H: O=[N+]([O-])C(Cc1[c]ncs1)S(=O)(=O)c1ccnc(CO)c1 + hydrogen atom, [H] | 4.996
C-H: O=[N+]([O-])C(Cc1cn[c]s1)S(=O)(=O)c1ccnc(CO)c1 + hydrogen atom, [H] | 4.873
C-H: O=[N+]([O-])C(Cc1cncs1)S(=O)(=O)c1[c]cnc(CO)c1 + hydrogen atom, [H] | 5.018
C-H: O=[N+]([O-])C(Cc1cncs1)S(=O)(=O)c1c[c]nc(CO)c1 + hydrogen atom, [H] | 4.712
C-H: O=[N+]([O-])C(Cc1cncs1)S(=O)(=O)c1ccnc([CH]O)c1 + hydrogen atom, [H] | 3.411
O-H: [O]Cc1cc(S(=O)(=O)C(Cc2cncs2)[N+](=O)[O-])ccn1 + hydrogen atom, [H] | 4.646
C-H: O=[N+]([O-])C(Cc1cncs1)S(=O)(=O)c1[c]c(CO)ncc1 + hydrogen atom, [H] | 5.009